# Conformers (computed, gas phase, atoms numbered as in the SMILES, hydrogens last, ±0.1 kcal/mol)

## C[C@@H]1[C@@H](CCO)CN[C@@H]1[C@H](C)[C@@H]1CCSO1

conformer	shape	energy above the lowest (kcal/mol)
1	C2-C3-C4-C5 -178°; C3-C4-C5-O6 -178°; C4-C5-O6-H26 -59°; N8-C9-C10-C11 173°; C9-C10-C12-C13 174°	0.00
2	C2-C3-C4-C5 179°; C3-C4-C5-O6 63°; C4-C5-O6-H26 -66°; N8-C9-C10-C11 173°; C9-C10-C12-C13 179°	0.19
3	C2-C3-C4-C5 -71°; C3-C4-C5-O6 175°; C4-C5-O6-H26 59°; N8-C9-C10-C11 174°; C9-C10-C12-C13 178°	0.23
4	C2-C3-C4-C5 -77°; C3-C4-C5-O6 64°; C4-C5-O6-H26 177°; N8-C9-C10-C11 173°; C9-C10-C12-C13 179°	0.37
5	C2-C3-C4-C5 -71°; C3-C4-C5-O6 -61°; C4-C5-O6-H26 -177°; N8-C9-C10-C11 180°; C9-C10-C12-C13 -168°	1.00

## C[C@@H]1[C@@H](CCO)CN[C@H]1[C@@H](C)[C@@H]1CCSO1

conformer	shape	energy above the lowest (kcal/mol)
1	C2-C3-C4-C5 54°; C3-C4-C5-O6 63°; C4-C5-O6-H26 -65°; N8-C9-C10-C11 -60°; C9-C10-C12-C13 -165°; hydrogen bond O6-H···N8 1.91 Å	0.00
2	C2-C3-C4-C5 55°; C3-C4-C5-O6 63°; C4-C5-O6-H26 -65°; N8-C9-C10-C11 64°; C9-C10-C12-C13 51°; hydrogen bond O6-H···N8 1.91 Å	1.84
3	C2-C3-C4-C5 -67°; C3-C4-C5-O6 -61°; C4-C5-O6-H26 -179°; N8-C9-C10-C11 57°; C9-C10-C12-C13 175°	2.90
4	C2-C3-C4-C5 -69°; C3-C4-C5-O6 -60°; C4-C5-O6-H26 -62°; N8-C9-C10-C11 58°; C9-C10-C12-C13 175°	3.02
5	C2-C3-C4-C5 -180°; C3-C4-C5-O6 -180°; C4-C5-O6-H26 -59°; N8-C9-C10-C11 -60°; C9-C10-C12-C13 -163°	3.45

## C[C@@H]1[C@@](CN)(C(F)F)CC[C@@](C(=O)O)(C(F)(F)F)[C@@]1(C=O)CO

conformer	shape	energy above the lowest (kcal/mol)
1	C2-C3-C4-N5 -159°; C3-C4-N5-H30 -69°; C2-C3-C6-F7 177°; C10-C11-C12-O13 -163°; C11-C12-O14-H37 178°; C1 on C2 equatorial; C4 on C3 axial; C6 on C3 equatorial; C12 on C11 equatorial; C15 on C11 axial; C20 on C19 axial; C22 on C19 equatorial; hydrogen bond O23-H···O13 1.85 Å	0.00
2	C2-C3-C4-N5 -166°; C3-C4-N5-H30 -69°; C2-C3-C6-F7 -68°; C10-C11-C12-O13 -77°; C11-C12-O14-H37 -176°; C1 on C2 equatorial; C4 on C3 axial; C6 on C3 equatorial; C12 on C11 equatorial; C15 on C11 axial; C20 on C19 axial; C22 on C19 equatorial; hydrogen bond O23-H···O21 2.27 Å	0.22
3	C2-C3-C4-N5 -64°; C3-C4-N5-H30 142°; C2-C3-C6-F7 56°; C10-C11-C12-O13 -1°; C11-C12-O14-H37 2°; hydrogen bond O14-H···O23 1.69 Å; hydrogen bond O23-H···O21 2.21 Å	0.87
4	C2-C3-C4-N5 -54°; C3-C4-N5-H30 -77°; C2-C3-C6-F7 177°; C10-C11-C12-O13 -171°; C11-C12-O14-H37 179°; C1 on C2 equatorial; C4 on C3 axial; C6 on C3 equatorial; C12 on C11 equatorial; C15 on C11 axial; C20 on C19 axial; C22 on C19 equatorial	1.19
5	C2-C3-C4-N5 178°; C3-C4-N5-H30 -152°; C2-C3-C6-F7 49°; C10-C11-C12-O13 98°; C11-C12-O14-H37 177°; C1 on C2 equatorial; C4 on C3 axial; C6 on C3 equatorial; C12 on C11 equatorial; C15 on C11 axial; C20 on C19 axial; C22 on C19 equatorial; hydrogen bond O23-H···O21 2.25 Å	2.45

## C[C@@H]1[C@@](CN)(C(F)F)CC[C@@](C(=O)O)(C(F)(F)F)[C@]1(C=O)CO

conformer	shape	energy above the lowest (kcal/mol)
1	C2-C3-C4-N5 -179°; C3-C4-N5-H30 147°; C2-C3-C6-F7 53°; C10-C11-C12-O13 -20°; C11-C12-O14-H37 179°; hydrogen bond O23-H···O21 2.17 Å	0.00
2	C2-C3-C4-N5 -166°; C3-C4-N5-H30 174°; C2-C3-C6-F7 166°; C10-C11-C12-O13 -5°; C11-C12-O14-H37 179°; C1 on C2 equatorial; C4 on C3 axial; C6 on C3 equatorial; C12 on C11 equatorial; C15 on C11 axial; C20 on C19 equatorial; C22 on C19 axial; hydrogen bond O23-H···O21 2.27 Å	1.31
3	C2-C3-C4-N5 -72°; C3-C4-N5-H30 91°; C2-C3-C6-F7 -74°; C10-C11-C12-O13 -3°; C11-C12-O14-H37 180°; C1 on C2 equatorial; C4 on C3 axial; C6 on C3 equatorial; C12 on C11 equatorial; C15 on C11 axial; C20 on C19 equatorial; C22 on C19 axial; hydrogen bond N5-H···O23 2.20 Å; hydrogen bond O23-H···O21 2.28 Å	1.86
4	C2-C3-C4-N5 88°; C3-C4-N5-H30 -70°; C2-C3-C6-F7 74°; C10-C11-C12-O13 -37°; C11-C12-O14-H37 178°; hydrogen bond O23-H···O21 1.98 Å	1.93
5	C2-C3-C4-N5 -64°; C3-C4-N5-H30 106°; C2-C3-C6-F7 -61°; C10-C11-C12-O13 6°; C11-C12-O14-H37 -180°; hydrogen bond O23-H···N5 1.82 Å	2.08

## C[C@@H]1[C@](CN)(C(F)F)CC[C@@](C(=O)O)(C(F)(F)F)[C@@]1(C=O)CO

conformer	shape	energy above the lowest (kcal/mol)
1	C2-C3-C4-N5 180°; C3-C4-N5-H30 -85°; C2-C3-C6-F7 -55°; C10-C11-C12-O13 -76°; C11-C12-O14-H37 -176°; hydrogen bond O23-H···O21 2.20 Å	0.00
2	C2-C3-C4-N5 -58°; C3-C4-N5-H30 83°; C2-C3-C6-F7 -173°; C10-C11-C12-O13 175°; C11-C12-O14-H37 -180°; hydrogen bond O23-H···O13 1.84 Å	0.81
3	C2-C3-C4-N5 -50°; C3-C4-N5-H30 -149°; C2-C3-C6-F7 176°; C10-C11-C12-O13 -173°; C11-C12-O14-H37 176°; C1 on C2 axial; C4 on C3 axial; C6 on C3 equatorial; C12 on C11 axial; C15 on C11 equatorial; C20 on C19 equatorial; C22 on C19 axial; hydrogen bond N5-H···O23 2.05 Å; hydrogen bond O23-H···O21 1.92 Å	2.27
4	C2-C3-C4-N5 65°; C3-C4-N5-H30 89°; C2-C3-C6-F7 -176°; C10-C11-C12-O13 3°; C11-C12-O14-H37 179°	3.82
5	C2-C3-C4-N5 -62°; C3-C4-N5-H30 83°; C2-C3-C6-F7 -64°; C10-C11-C12-O13 -148°; C11-C12-O14-H37 178°; hydrogen bond O23-H···O21 2.08 Å	6.03

## C[C@@H]1[C@@H](CN)C[C@@](OC(F)(F)F)(C(F)F)[C@@H]1Cl

conformer	shape	energy above the lowest (kcal/mol)
1	C2-C3-C4-N5 62°; C3-C4-N5-H25 85°; C6-C7-O8-C9 78°; C7-O8-C9-F10 -49°; C6-C7-C13-F14 -50°	0.00
2	C2-C3-C4-N5 64°; C3-C4-N5-H25 -160°; C6-C7-O8-C9 62°; C7-O8-C9-F10 87°; C6-C7-C13-F14 -61°	0.93
3	C2-C3-C4-N5 -179°; C3-C4-N5-H25 -174°; C6-C7-O8-C9 173°; C7-O8-C9-F10 35°; C6-C7-C13-F14 -57°	1.10
4	C2-C3-C4-N5 63°; C3-C4-N5-H25 64°; C6-C7-O8-C9 78°; C7-O8-C9-F10 73°; C6-C7-C13-F14 -50°	1.26
5	C2-C3-C4-N5 -178°; C3-C4-N5-H25 59°; C6-C7-O8-C9 172°; C7-O8-C9-F10 155°; C6-C7-C13-F14 61°	1.54